Electron affinities of radicals, calculated (isolated molecules, 298.15 K, from a machine-learned potential, ±2 kJ/mol):

radical,anion,electron affinity (kJ/mol)
C=Cc1cc(C[O])cc(C(=O)OC)c1,C=Cc1cc(C[O-])cc(C(=O)OC)c1,232
[CH2]C(=O)Oc1cc(C=C)cc(C=O)c1,C=Cc1cc(C=O)cc(OC([CH2-])=O)c1,241
C=Cc1cc([O])cc(SC)c1,C=Cc1cc([O-])cc(SC)c1,241
C=Cc1cc(O)cc([S])c1,C=Cc1cc(O)cc([S-])c1,244
[CH2]S(=O)(=O)c1cc(C=C)cc(C(=O)OC)c1,C=Cc1cc(C(=O)OC)cc(S([CH2-])(=O)=O)c1,248
C=Cc1cc([O])cc(S)c1,C=Cc1cc([O-])cc(S)c1,251
C=Cc1cc([O])cc(C=O)c1,C=Cc1cc([O-])cc(C=O)c1,271
C=Cc1cc(Cc2ccccc2)cc(C([O])=O)c1,C=Cc1cc(Cc2ccccc2)cc(C(=O)[O-])c1,357
C=Cc1cc(C([O])=O)cc(C(F)(F)F)c1,C=Cc1cc(C(=O)[O-])cc(C(F)(F)F)c1,384